# Effects of one substituent (computed, isolated molecules, 298.15 K, ±0.6 kcal/mol)

## Bond dissociation enthalpy

| substituent | molecule | product | bond dissociation enthalpy (kcal/mol) |
| --- | --- | --- | --- |
| hydroxy | CS(=O)(=O)c1cccc(NC(=O)CO)c1 | CS(=O)(=O)c1cccc([N]C(=O)CO)c1 + [H] | 98.0 |
| aminomethyl | CS(=O)(=O)c1cccc(NC(=O)CCN)c1 | CS(=O)(=O)c1cccc([N]C(=O)CCN)c1 + [H] | 100.9 |
| methyl | CCC(=O)Nc1cccc(S(C)(=O)=O)c1 | CCC(=O)[N]c1cccc(S(C)(=O)=O)c1 + [H] | 97.6 |
| methylthio | CSCC(=O)Nc1cccc(S(C)(=O)=O)c1 | CSCC(=O)[N]c1cccc(S(C)(=O)=O)c1 + [H] | 101.6 |
| amino | CS(=O)(=O)c1cccc(NC(=O)CN)c1 | CS(=O)(=O)c1cccc([N]C(=O)CN)c1 + [H] | 100.3 |
| carboxy | CS(=O)(=O)c1cccc(NC(=O)CC(=O)O)c1 | CS(=O)(=O)c1cccc([N]C(=O)CC(=O)O)c1 + [H] | 101.0 |
| ethynyl | C#CCC(=O)Nc1cccc(S(C)(=O)=O)c1 | C#CCC(=O)[N]c1cccc(S(C)(=O)=O)c1 + [H] | 100.7 |
| methoxy | COCC(=O)Nc1cccc(S(C)(=O)=O)c1 | COCC(=O)[N]c1cccc(S(C)(=O)=O)c1 + [H] | 102.0 |
| ethyl | CCCC(=O)Nc1cccc(S(C)(=O)=O)c1 | CCCC(=O)[N]c1cccc(S(C)(=O)=O)c1 + [H] | 97.8 |
| chloro | CS(=O)(=O)c1cccc(NC(=O)CCl)c1 | CS(=O)(=O)c1cccc([N]C(=O)CCl)c1 + [H] | 100.2 |
| isopropyl | CC(C)CC(=O)Nc1cccc(S(C)(=O)=O)c1 | CC(C)CC(=O)[N]c1cccc(S(C)(=O)=O)c1 + [H] | 97.9 |
| acetoxy | CC(=O)OCC(=O)Nc1cccc(S(C)(=O)=O)c1 | CC(=O)OCC(=O)[N]c1cccc(S(C)(=O)=O)c1 + [H] | 97.8 |

## Deprotonation enthalpy

| substituent | molecule | product | deprotonation enthalpy (kcal/mol) |
| --- | --- | --- | --- |
| nitro | O=[N+]([O-])COc1cccc(Cc2ccccc2)c1 | O=[N+]([O-])[CH-]Oc1cccc(Cc2ccccc2)c1 | 349.7 |
| carboxy | O=C(O)COc1cccc(Cc2ccccc2)c1 | O=C(O)[CH-]Oc1cccc(Cc2ccccc2)c1 | 357.0 |
| acetyl | CC(=O)COc1cccc(Cc2ccccc2)c1 | CC(=O)[CH-]Oc1cccc(Cc2ccccc2)c1 | 360.1 |
| cyano | N#CCOc1cccc(Cc2ccccc2)c1 | N#C[CH-]Oc1cccc(Cc2ccccc2)c1 | 361.6 |
| carbamoyl | NC(=O)COc1cccc(Cc2ccccc2)c1 | NC(=O)[CH-]Oc1cccc(Cc2ccccc2)c1 | 368.7 |
| formyl | O=CCOc1cccc(Cc2ccccc2)c1 | O=C[CH-]Oc1cccc(Cc2ccccc2)c1 | 356.5 |

## Proton affinity

| substituent | molecule | product | proton affinity (kcal/mol) |
| --- | --- | --- | --- |
| H | CC(=O)SCC(=O)O | CC(=[OH+])SCC(=O)O | 204.8 |
| 4-fluorophenyl | O=C(O)CSC(=O)Cc1ccc(F)cc1 | O=C(O)CSC(=[OH+])Cc1ccc(F)cc1 | 206.3 |
| tert-butyl | CC(C)(C)CC(=O)SCC(=O)O | CC(C)(C)CC(=[OH+])SCC(=O)O | 207.1 |
| cyanomethyl | N#CCCC(=O)SCC(=O)O | N#CCCC(=[OH+])SCC(=O)O | 201.8 |
| trifluoromethyl | O=C(O)CSC(=O)CC(F)(F)F | O=C(O)CSC(=[OH+])CC(F)(F)F | 198.0 |
| acetoxy | CC(=O)OCC(=O)SCC(=O)O | CC(=O)OCC(=[OH+])SCC(=O)O | 205.2 |
| 4-pyridyl | O=C(O)CSC(=O)Cc1ccncc1 | O=C(O)CSC(=[OH+])Cc1ccncc1 | 203.9 |
| methoxy | COCC(=O)SCC(=O)O | COCC(=[OH+])SCC(=O)O | 202.7 |